## Electron affinities of radicals, calculated (isolated molecules, 298.15 K, ±2 kJ/mol)

| radical | anion | electron affinity (kJ/mol) |
| --- | --- | --- |
| [CH2]S(=O)(=O)c1ncsn1 | [CH2-]S(=O)(=O)c1ncsn1 | 251 |